## Calculated conformers (isolated molecules, atoms numbered as in the SMILES, hydrogens last, ±0.4 kJ/mol)

### N#C[C@H]1C[C@H](C#Cc2c[nH]c(O/C=N/O)c2)C[C@H]1NO

{"conformer": "1", "shape": "N10-C11-O12-C13 5°; C11-O12-C13-N14 -2°; C13-N14-O15-H28 180°; C17-C18-N19-O20 52°; C18-N19-O20-H34 117°; hydrogen bond N10-H···N14 2.05 Å", "relative_energy_kj_per_mol": 0.0}
{"conformer": "2", "shape": "N10-C11-O12-C13 -5°; C11-O12-C13-N14 2°; C13-N14-O15-H28 180°; C17-C18-N19-O20 175°; C18-N19-O20-H34 128°; hydrogen bond N10-H···N14 2.05 Å", "relative_energy_kj_per_mol": 2.6}
{"conformer": "3", "shape": "N10-C11-O12-C13 -2°; C11-O12-C13-N14 1°; C13-N14-O15-H28 180°; C17-C18-N19-O20 66°; C18-N19-O20-H34 -131°; hydrogen bond N10-H···N14 2.05 Å", "relative_energy_kj_per_mol": 3.0}
{"conformer": "4", "shape": "N10-C11-O12-C13 -1°; C11-O12-C13-N14 0°; C13-N14-O15-H28 180°; C17-C18-N19-O20 -161°; C18-N19-O20-H34 -108°; hydrogen bond N10-H···N14 2.05 Å", "relative_energy_kj_per_mol": 4.2}
{"conformer": "5", "shape": "N10-C11-O12-C13 -5°; C11-O12-C13-N14 1°; C13-N14-O15-H28 179°; C17-C18-N19-O20 -76°; C18-N19-O20-H34 129°; hydrogen bond N10-H···N14 2.05 Å", "relative_energy_kj_per_mol": 4.3}

### N#C[C@H]1C[C@H](C#Cc2c[nH]c(O/C=N/O)c2)C[C@@H]1NO

{"conformer": "1", "shape": "N10-C11-O12-C13 -4°; C11-O12-C13-N14 1°; C13-N14-O15-H28 177°; C17-C18-N19-O20 -164°; C18-N19-O20-H34 -124°; hydrogen bond N10-H···N14 2.05 Å", "relative_energy_kj_per_mol": 0.0}
{"conformer": "2", "shape": "N10-C11-O12-C13 -4°; C11-O12-C13-N14 1°; C13-N14-O15-H28 179°; C17-C18-N19-O20 58°; C18-N19-O20-H34 -110°; hydrogen bond N10-H···N14 2.05 Å", "relative_energy_kj_per_mol": 2.8}
{"conformer": "3", "shape": "N10-C11-O12-C13 1°; C11-O12-C13-N14 -1°; C13-N14-O15-H28 179°; C17-C18-N19-O20 -51°; C18-N19-O20-H34 -131°; hydrogen bond N10-H···N14 2.05 Å", "relative_energy_kj_per_mol": 4.3}
{"conformer": "4", "shape": "N10-C11-O12-C13 1°; C11-O12-C13-N14 0°; C13-N14-O15-H28 -180°; C17-C18-N19-O20 74°; C18-N19-O20-H34 -124°; hydrogen bond N10-H···N14 2.05 Å", "relative_energy_kj_per_mol": 4.4}
{"conformer": "5", "shape": "N10-C11-O12-C13 0°; C11-O12-C13-N14 0°; C13-N14-O15-H28 180°; C17-C18-N19-O20 -51°; C18-N19-O20-H34 -132°; hydrogen bond N10-H···N14 2.05 Å", "relative_energy_kj_per_mol": 4.4}

### N#C[C@H]1C[C@H](C#Cc2c[nH]c(O/C=N\O)c2)C[C@H]1NO

{"conformer": "1", "shape": "N10-C11-O12-C13 -148°; C11-O12-C13-N14 -169°; C13-N14-O15-H28 179°; C17-C18-N19-O20 -160°; C18-N19-O20-H34 -110°", "relative_energy_kj_per_mol": 0.0}
{"conformer": "2", "shape": "N10-C11-O12-C13 -148°; C11-O12-C13-N14 -170°; C13-N14-O15-H28 179°; C17-C18-N19-O20 -161°; C18-N19-O20-H34 -108°", "relative_energy_kj_per_mol": 5.9}
{"conformer": "3", "shape": "N10-C11-O12-C13 -148°; C11-O12-C13-N14 -168°; C13-N14-O15-H28 179°; C17-C18-N19-O20 60°; C18-N19-O20-H34 -131°", "relative_energy_kj_per_mol": 9.5}
{"conformer": "4", "shape": "N10-C11-O12-C13 -150°; C11-O12-C13-N14 -169°; C13-N14-O15-H28 179°; C17-C18-N19-O20 60°; C18-N19-O20-H34 -131°", "relative_energy_kj_per_mol": 9.6}
{"conformer": "5", "shape": "N10-C11-O12-C13 -150°; C11-O12-C13-N14 -169°; C13-N14-O15-H28 179°; C17-C18-N19-O20 -57°; C18-N19-O20-H34 -127°", "relative_energy_kj_per_mol": 11.1}